Bonds broken and formed (calculated, gas phase, 298.15 K, bond dissociation enthalpies in kcal/mol, ±0.6 kcal/mol):

CC(C)(C)c1ncccc1CN + hydrogen chloride, Cl → CC(C)(C)c1ncccc1CCl + ammonia, N; broken C-N in CC(C)(C)c1ncccc1CN 72.7, Cl-H in hydrogen chloride, Cl 103.0; formed C-Cl in CC(C)(C)c1ncccc1CCl 71.3, N-H in ammonia, N 107.2; ΔH 175.7 - 178.5 = -2.8 kcal/mol